Electron affinities of radicals, computed (gas phase, 298.15 K, ±0.019 eV)

| radical | anion | electron affinity (eV) |
| --- | --- | --- |
| C[Si](C)(C)C1C[N]1 | C[Si](C)(C)C1C[N-]1 | 0.955 |
| CC(=O)NC=C[NH] | CC(=O)NC=C[NH-] | 1.315 |
| [CH2]C(=O)NC=CN | [CH2-]C(=O)NC=CN | 1.678 |
| CC(=O)[N]C=CN | CC(=O)[N-]C=CN | 1.889 |
| O=C1C[C]1c1cccs1 | O=C1C[C-]1c1cccs1 | 2.160 |
| [O]B(O)CSCO | [O-]B(O)CSCO | 3.685 |